## Bond dissociation enthalpies, computed (gas phase, 298.15 K, ±1.9 kJ/mol)

### N#CCC(N)C1CO1

| bond | radicals formed | bond dissociation enthalpy (kJ/mol) |
| --- | --- | --- |
| C-C | [C]#N + [CH2]C(N)C1CO1 | 510 |
| C-C | [CH2]C#N + N[CH]C1CO1 | 309 |
| C-N | N#CC[CH]C1CO1 + amino radical ([NH2]) | 360 |
| C-C | N#CC[CH]N + [CH]1CO1 | 377 |
| C-H | N#C[CH]C(N)C1CO1 + hydrogen atom ([H]) | 395 |
| C-H | N#CC[C](N)C1CO1 + hydrogen atom ([H]) | 376 |
| N-H | N#CCC([NH])C1CO1 + hydrogen atom ([H]) | 429 |
| C-H | N#CCC(N)[C]1CO1 + hydrogen atom ([H]) | 433 |
| C-H | N#CCC(N)C1[CH]O1 + hydrogen atom ([H]) | 436 |

### N#CCC(N)CC=O

| bond | radicals formed | bond dissociation enthalpy (kJ/mol) |
| --- | --- | --- |
| C-C | [C]#N + [CH2]C(N)CC=O | 509 |
| C-C | [CH2]C#N + N[CH]CC=O | 320 |
| C-N | N#CC[CH]CC=O + amino radical ([NH2]) | 368 |
| C-C | N#CC[CH]N + [CH2]C=O | 322 |
| C-C | [CH2]C(N)CC#N + formyl radical ([CH]=O) | 354 |
| C-H | N#C[CH]C(N)CC=O + hydrogen atom ([H]) | 394 |
| C-H | N#CC[C](N)CC=O + hydrogen atom ([H]) | 385 |
| N-H | N#CCC([NH])CC=O + hydrogen atom ([H]) | 428 |
| C-H | N#CCC(N)[CH]C=O + hydrogen atom ([H]) | 386 |
| C-H | N#CCC(N)C[C]=O + hydrogen atom ([H]) | 377 |

### N#CCC(N)CCF

| bond | radicals formed | bond dissociation enthalpy (kJ/mol) |
| --- | --- | --- |
| C-C | [C]#N + [CH2]C(N)CCF | 512 |
| C-C | [CH2]C#N + N[CH]CCF | 321 |
| C-N | N#CC[CH]CCF + amino radical ([NH2]) | 370 |
| C-C | N#CC[CH]N + [CH2]CF | 353 |
| C-C | [CH2]C(N)CC#N + [CH2]F | 389 |
| C-F | [CH2]CC(N)CC#N + fluorine atom ([F]) | 473 |
| C-H | N#C[CH]C(N)CCF + hydrogen atom ([H]) | 394 |
| C-H | N#CC[C](N)CCF + hydrogen atom ([H]) | 383 |
| N-H | N#CCC([NH])CCF + hydrogen atom ([H]) | 426 |
| C-H | N#CCC(N)[CH]CF + hydrogen atom ([H]) | 424 |
| C-H | N#CCC(N)C[CH]F + hydrogen atom ([H]) | 418 |

### N#CCC(N)CO

| bond | radicals formed | bond dissociation enthalpy (kJ/mol) |
| --- | --- | --- |
| C-C | [C]#N + [CH2]C(N)CO | 509 |
| C-C | [CH2]C#N + N[CH]CO | 329 |
| C-N | N#CC[CH]CO + amino radical ([NH2]) | 378 |
| C-C | N#CC[CH]N + [CH2]O | 344 |
| C-O | [CH2]C(N)CC#N + hydroxyl radical ([OH]) | 404 |
| C-H | N#C[CH]C(N)CO + hydrogen atom ([H]) | 393 |
| C-H | N#CC[C](N)CO + hydrogen atom ([H]) | 389 |
| N-H | N#CCC([NH])CO + hydrogen atom ([H]) | 432 |
| C-H | N#CCC(N)[CH]O + hydrogen atom ([H]) | 395 |
| O-H | N#CCC(N)C[O] + hydrogen atom ([H]) | 447 |

### N#CCC(N)Cc1ccco1

| bond | radicals formed | bond dissociation enthalpy (kJ/mol) |
| --- | --- | --- |
| C-C | [C]#N + [CH2]C(N)Cc1ccco1 | 511 |
| C-C | [CH2]C#N + N[CH]Cc1ccco1 | 327 |
| C-N | N#CC[CH]Cc1ccco1 + amino radical ([NH2]) | 371 |
| C-C | N#CC[CH]N + [CH2]c1ccco1 | 290 |
| C-C | [CH2]C(N)CC#N + [c]1ccco1 | 476 |
| C-H | N#C[CH]C(N)Cc1ccco1 + hydrogen atom ([H]) | 396 |
| C-H | N#CC[C](N)Cc1ccco1 + hydrogen atom ([H]) | 387 |
| N-H | N#CCC([NH])Cc1ccco1 + hydrogen atom ([H]) | 425 |
| C-H | N#CCC(N)[CH]c1ccco1 + hydrogen atom ([H]) | 362 |
| C-H | N#CCC(N)Cc1[c]cco1 + hydrogen atom ([H]) | 503 |
| C-H | N#CCC(N)Cc1c[c]co1 + hydrogen atom ([H]) | 502 |
| C-H | N#CCC(N)Cc1cc[c]o1 + hydrogen atom ([H]) | 502 |

### N#CCC(N)c1cccs1

| bond | radicals formed | bond dissociation enthalpy (kJ/mol) |
| --- | --- | --- |
| C-C | [C]#N + [CH2]C(N)c1cccs1 | 512 |
| C-C | [CH2]C#N + N[CH]c1cccs1 | 268 |
| C-N | N#CC[CH]c1cccs1 + amino radical ([NH2]) | 310 |
| C-C | N#CC[CH]N + [c]1cccs1 | 424 |
| C-H | N#C[CH]C(N)c1cccs1 + hydrogen atom ([H]) | 396 |
| C-H | N#CC[C](N)c1cccs1 + hydrogen atom ([H]) | 336 |
| N-H | N#CCC([NH])c1cccs1 + hydrogen atom ([H]) | 429 |
| C-H | N#CCC(N)c1[c]ccs1 + hydrogen atom ([H]) | 483 |
| C-H | N#CCC(N)c1c[c]cs1 + hydrogen atom ([H]) | 483 |
| C-H | N#CCC(N)c1cc[c]s1 + hydrogen atom ([H]) | 492 |